**Computed isomers of C6H10BrNO (isolated molecules, 298.15 K, from a machine-learned potential, ±0.8 kJ/mol)**

| isomer | ΔH relative to the lowest isomer listed (kJ/mol) |
| --- | --- |
| NCCC(=O)/C=C/CBr | 0.0 |
| NCCC(=O)/C=C\CBr | 6.3 |